Bond strengths of COCCCNC(C)=O, computed (gas phase, 298.15 K, ±2 kJ/mol):

bond	radicals formed	bond dissociation enthalpy (kJ/mol)
C-O	[CH3] + CC(=O)NCCC[O]	354
C-O	C[O] + [CH2]CCNC(C)=O	365
C-C	[CH2]OC + [CH2]CNC(C)=O	371
C-C	[CH2]COC + [CH2]NC(C)=O	358
C-N	[CH2]CCOC + CC([NH])=O	407
C-N	COCCC[NH] + C[C]=O	406
C-C	COCCCN[C]=O + [CH3]	368
C-H	[CH2]OCCCNC(C)=O + [H]	404
C-H	CO[CH]CCNC(C)=O + [H]	401
C-H	COC[CH]CNC(C)=O + [H]	423
C-H	COCC[CH]NC(C)=O + [H]	384
N-H	COCCC[N]C(C)=O + [H]	451
C-H	[CH2]C(=O)NCCCOC + [H]	412